## Computed reaction thermochemistry (isolated molecules, 298.15 K, from a machine-learned potential, ±0.02 eV)

reaction                                                                                       ΔH (eV)  ΔG (eV)
CC(Cl)C(Cl)C(C)(C)C + hydrogen chloride, Cl ⇌ CCC(Cl)C(C)(C)C + chlorine, ClCl                 1.195    1.144
CCC(O)C(C)(C)C + hydrogen chloride, Cl ⇌ CCC(Cl)C(C)(C)C + water, O                            -0.253   -0.265
isobutane, CC(C)C + CCC(C)Cl ⇌ CCC(Cl)C(C)(C)C + methane, C                                    -0.134   -0.050
CCC(Cl)C(C)(C)CCl + hydrogen chloride, Cl ⇌ CCC(Cl)C(C)(C)C + chlorine, ClCl                   1.207    1.183
CC=CC(C)(C)C + hydrogen chloride, Cl ⇌ CCC(Cl)C(C)(C)C                                         -0.628   -0.153
ethane, CC + CC(Cl)C1CO1 ⇌ CCC(Cl)C1CO1 + methane, C                                           -0.126   -0.091
CC=CC1CO1 + hydrogen chloride, Cl ⇌ CCC(Cl)C1CO1                                               -0.658   -0.190
CCC=C1CO1 + hydrogen chloride, Cl ⇌ CCC(Cl)C1CO1                                               -1.002   -0.518
propane, CCC + chloromethyloxirane, ClCC1CO1 ⇌ CCC(Cl)C1CO1 + methane, C                       -0.296   -0.217
CCC(Cl)(Cl)C1CO1 + hydrogen chloride, Cl ⇌ CCC(Cl)C1CO1 + chlorine, ClCl                       1.158    1.110
CCC(Cl)C1(Cl)CO1 + hydrogen chloride, Cl ⇌ CCC(Cl)C1CO1 + chlorine, ClCl                       1.292    1.256
CCC(Cl)C(O)CO ⇌ CCC(Cl)C1CO1 + water, O                                                        1.010    0.536
CCC(O)C1CO1 + hydrogen chloride, Cl ⇌ CCC(Cl)C1CO1 + water, O                                  -0.183   -0.222
COCCC(Cl)CCCl + hydrogen chloride, Cl ⇌ CCC(Cl)CCOC + chlorine, ClCl                           1.199    1.165
propane, CCC + COCCCCl ⇌ CCC(Cl)CCOC + methane, C                                              -0.267   -0.187
CCC=CCOC + hydrogen chloride, Cl ⇌ CCC(Cl)CCOC                                                 -0.773   -0.292
CCC(Cl)C(Cl)COC + hydrogen chloride, Cl ⇌ CCC(Cl)CCOC + chlorine, ClCl                         1.211    1.179
CCC(O)CCOC + hydrogen chloride, Cl ⇌ CCC(Cl)CCOC + water, O                                    -0.192   -0.231
CCC(Cl)CC + dimethyl ether, COC ⇌ CCC(Cl)CCOC + methane, C                                     -0.270   -0.203
CC=CCCOC + hydrogen chloride, Cl ⇌ CCC(Cl)CCOC                                                 -0.720   -0.235
CCC(Cl)S(C)=O + water, O ⇌ CCC(Cl)SC + hydrogen peroxide, OO                                   2.228    2.163
CCC(Cl)SCCl + hydrogen chloride, Cl ⇌ CCC(Cl)SC + chlorine, ClCl                               1.184    1.154
CCC(O)SC + hydrogen chloride, Cl ⇌ CCC(Cl)SC + water, O                                        -0.138   -0.152
ethane, CC + CSC(C)Cl ⇌ CCC(Cl)SC + methane, C                                                 -0.122   -0.087
CSC(Cl)CCCl + hydrogen chloride, Cl ⇌ CCC(Cl)SC + chlorine, ClCl                               1.243    1.215
CC=CSC + hydrogen chloride, Cl ⇌ CCC(Cl)SC                                                     -0.605   -0.109
C[Si](C)(C)C(Cl)CCCl + hydrogen chloride, Cl ⇌ CCC(Cl)[Si](C)(C)C + chlorine, ClCl             1.271    1.236
CCC(Cl)(Cl)[Si](C)(C)C + hydrogen chloride, Cl ⇌ CCC(Cl)[Si](C)(C)C + chlorine, ClCl           1.271    1.229
propane, CCC + C[Si](C)(C)CCl ⇌ CCC(Cl)[Si](C)(C)C + methane, C                                -0.197   -0.109
CCC(O)[Si](C)(C)C + hydrogen chloride, Cl ⇌ CCC(Cl)[Si](C)(C)C + water, O                      -0.414   -0.422
ethane, CC + CC(Cl)[Si](C)(C)C ⇌ CCC(Cl)[Si](C)(C)C + methane, C                               -0.130   -0.091
CC=C[Si](C)(C)C + hydrogen chloride, Cl ⇌ CCC(Cl)[Si](C)(C)C                                   -0.576   -0.097
CC=Cc1ccc(F)cc1 + hydrogen chloride, Cl ⇌ CCC(Cl)c1ccc(F)cc1                                   -0.521   -0.042
CCC(O)c1ccc(F)cc1 + hydrogen chloride, Cl ⇌ CCC(Cl)c1ccc(F)cc1 + water, O                      -0.195   -0.216
CCC(Cl)c1ccc(F)c([N+](=O)[O-])c1 + water, O ⇌ CCC(Cl)c1ccc(F)cc1 + nitric acid, O[N+](=O)[O-]  0.995    0.928
CCC(Cl)(Cl)c1ccc(F)cc1 + hydrogen chloride, Cl ⇌ CCC(Cl)c1ccc(F)cc1 + chlorine, ClCl           1.136    1.086
CCC(Cl)c1ccc(F)cc1Cl + hydrogen chloride, Cl ⇌ CCC(Cl)c1ccc(F)cc1 + chlorine, ClCl             1.228    1.193
CC(Cl)C(Cl)c1ccc(F)cc1 + hydrogen chloride, Cl ⇌ CCC(Cl)c1ccc(F)cc1 + chlorine, ClCl           1.284    1.237
ethane, CC + CC(Cl)c1ccc(F)cc1 ⇌ CCC(Cl)c1ccc(F)cc1 + methane, C                               -0.140   -0.102
CCC(Cl)c1ccc(F)cc1[N+](=O)[O-] + water, O ⇌ CCC(Cl)c1ccc(F)cc1 + nitric acid, O[N+](=O)[O-]    1.125    1.049